Distorted molecules, computed positions (Å) and forces (eV/Å, ±0.009). Atoms in the order of the SMILES, hydrogens last

C=CCN/C=C\CF

Energy above the relaxed shape: 0.96 eV

Positions:
C1 0.87 -1.65 -1.32
C2 1.81 -1.31 -0.41
C3 1.70 -0.32 0.67
N4 0.34 0.18 0.89
C5 -0.09 1.18 0.00
C6 -1.32 1.53 -0.23
C7 -2.38 0.82 0.47
F8 -2.41 -0.53 0.20
H9 1.10 -2.32 -2.11
H10 -0.01 -1.25 -1.25
H11 2.89 -1.70 -0.58
H12 2.32 0.56 0.60
H13 1.99 -0.84 1.60
H14 -0.31 -0.49 1.16
H15 0.74 1.77 -0.39
H16 -1.53 2.34 -0.96
H17 -2.34 0.91 1.66
H18 -3.38 1.21 0.09

Forces:
C1 5.79 -1.11 1.58
C2 1.87 -1.03 -2.75
C3 -1.64 -0.26 1.80
N4 1.55 1.98 -1.19
C5 3.10 -0.68 1.12
C6 -1.69 1.21 -1.02
C7 -2.83 1.45 1.34
F8 0.28 -1.03 -0.11
H9 0.10 -0.52 -0.49
H10 -5.24 2.12 0.22
H11 -1.89 0.45 0.44
H12 0.51 -0.03 -0.40
H13 0.14 0.32 -0.09
H14 -1.19 -1.16 0.22
H15 -0.12 -0.40 -0.19
H16 0.08 -0.82 0.92
H17 0.02 -0.06 -2.33
H18 1.17 -0.43 0.95

C=CCC(=O)O/N=C/c1ccc(C(F)(F)F)cc1

Energy above the relaxed shape: 2.88 eV

Positions:
C1 1.26 -6.31 0.97
C2 1.01 -5.20 1.65
C3 1.61 -3.87 1.32
C4 0.56 -2.79 1.21
O5 -0.53 -2.82 1.67
O6 1.10 -1.74 0.50
N7 0.20 -0.65 0.41
C8 0.75 0.27 -0.27
C9 0.03 1.52 -0.52
C10 0.35 2.58 -1.13
C11 0.00 3.73 -1.50
C12 -1.29 3.91 -1.02
C13 -2.04 5.19 -1.30
F14 -3.06 4.98 -2.14
F15 -1.26 6.12 -1.85
F16 -2.56 5.70 -0.18
C17 -1.93 2.91 -0.30
C18 -1.28 1.72 -0.04
H19 1.93 -6.31 0.11
H20 0.81 -7.26 1.24
H21 0.33 -5.22 2.49
H22 2.19 -3.91 0.40
H23 2.29 -3.55 2.11
H24 1.75 0.16 -0.68
H25 1.66 2.38 -1.61
H26 0.49 4.51 -2.06
H27 -2.94 3.07 0.07
H28 -1.76 0.93 0.52

Forces:
C1 0.02 0.02 -0.02
C2 -0.01 -0.02 0.01
C3 0.01 0.03 -0.01
C4 -0.04 -0.04 0.04
O5 0.00 0.01 -0.01
O6 -0.02 0.13 -0.05
N7 -0.08 0.09 -0.01
C8 0.47 0.22 -0.31
C9 -4.48 -4.31 3.88
C10 14.15 -2.30 -5.08
C11 -4.43 5.68 -0.63
C12 -1.20 1.26 -0.06
C13 -0.24 0.00 0.10
F14 -0.01 0.00 -0.05
F15 0.05 -0.03 0.00
F16 -0.01 0.05 0.03
C17 -0.14 0.05 0.03
C18 -0.99 -0.91 0.84
H19 0.00 0.00 0.01
H20 -0.01 -0.02 0.01
H21 0.00 0.00 0.01
H22 0.00 0.00 0.00
H23 0.00 0.00 -0.01
H24 -0.01 0.07 -0.03
H25 -3.22 0.43 1.20
H26 0.34 -0.44 0.05
H27 0.04 0.00 -0.01
H28 -0.21 0.01 0.08

C[S@](=O)[C@@H]1CC[C@H](C=O)C1=O

Energy above the relaxed shape: 1.14 eV

Positions:
C1 2.66 1.04 -0.61
S2 0.96 1.14 -1.16
O3 0.09 2.11 0.06
C4 0.50 -0.60 -0.84
C5 -0.91 -0.87 -1.37
C6 -1.86 -0.39 -0.26
C7 -1.10 -0.60 1.04
C8 -1.28 0.50 2.07
O9 -2.26 1.19 2.11
C10 0.37 -0.75 0.66
O11 1.28 -0.95 1.43
H12 3.22 0.40 -1.30
H13 2.69 0.64 0.40
H14 3.05 2.05 -0.64
H15 1.29 -1.22 -1.26
H16 -1.10 -0.38 -2.32
H17 -1.02 -1.95 -1.53
H18 -2.07 0.67 -0.37
H19 -2.81 -0.92 -0.28
H20 -1.38 -1.53 1.55
H21 -0.46 0.59 2.81

Forces:
C1 -0.05 0.29 0.20
S2 -2.38 2.56 3.20
O3 2.77 -3.23 -3.49
C4 -0.27 0.24 0.02
C5 -0.01 0.02 0.02
C6 -0.04 0.04 0.00
C7 0.03 -0.06 -0.07
C8 -0.01 0.14 -0.02
O9 -0.01 -0.08 0.03
C10 -0.03 0.10 0.32
O11 -0.04 -0.03 -0.14
H12 -0.10 -0.01 -0.03
H13 -0.02 0.01 -0.02
H14 0.00 -0.03 0.03
H15 0.06 0.07 -0.02
H16 0.00 -0.01 0.00
H17 0.03 -0.01 0.01
H18 0.04 0.00 0.01
H19 0.02 -0.02 -0.01
H20 0.00 -0.01 -0.01
H21 0.02 0.00 -0.01

C=C/C=C(\C(=C)C)C(=O)CCO

Energy above the relaxed shape: 2.70 eV

Positions:
C1 0.46 -3.56 1.32
C2 0.22 -2.56 0.68
C3 0.24 -1.23 0.62
C4 -0.06 -0.26 -0.27
C5 -0.57 -0.54 -1.64
C6 0.20 -1.17 -2.53
C7 -1.96 -0.08 -1.95
C8 0.13 1.17 0.09
O9 -0.04 2.04 -0.75
C10 0.56 1.55 1.50
C11 0.60 3.06 1.68
O12 1.58 3.67 0.87
H13 0.33 -4.62 1.16
H14 0.90 -3.25 2.26
H15 -0.34 -2.98 -0.53
H16 0.63 -0.95 1.59
H17 -0.17 -1.37 -3.53
H18 1.20 -1.49 -2.29
H19 -2.23 -0.33 -2.97
H20 -2.68 -0.54 -1.27
H21 -2.04 1.00 -1.82
H22 1.55 1.13 1.69
H23 -0.13 1.10 2.21
H24 0.86 3.29 2.71
H25 -0.39 3.48 1.48
H26 1.29 3.54 -0.03

Forces:
C1 2.93 -5.80 7.15
C2 -5.86 0.06 -13.34
C3 1.28 4.49 2.52
C4 -0.14 -0.58 -0.43
C5 0.05 -0.04 0.00
C6 0.01 0.02 0.05
C7 -0.04 0.03 0.01
C8 0.01 0.12 0.17
O9 0.00 -0.12 0.01
C10 0.02 -0.01 -0.03
C11 -0.02 0.03 -0.02
O12 0.00 -0.01 0.00
H13 -0.18 0.32 -0.37
H14 0.43 -0.86 0.97
H15 1.36 1.14 2.96
H16 0.13 1.25 0.31
H17 0.00 0.00 0.00
H18 -0.02 -0.01 0.00
H19 0.02 -0.01 0.02
H20 0.01 0.00 -0.01
H21 -0.01 -0.01 0.00
H22 -0.01 0.00 0.01
H23 0.01 -0.01 0.01
H24 0.00 -0.01 0.01
H25 0.00 0.00 0.01
H26 0.01 0.02 0.00

NC[C@H](Cl)B(O)O

Energy above the relaxed shape: 1.57 eV

Positions:
N1 1.46 -0.56 0.71
C2 1.14 -0.08 -0.63
C3 -0.15 0.71 -0.58
Cl4 0.12 2.24 0.35
B5 -1.32 -0.14 0.08
O6 -2.00 0.22 1.19
O7 -1.44 -1.15 -0.71
H8 1.74 0.21 1.30
H9 2.23 -1.21 0.68
H10 0.95 -0.94 -1.27
H11 1.93 0.53 -1.09
H12 -0.43 1.04 -1.58
H13 -1.67 1.05 1.55
H14 -2.34 -1.77 -0.12

Forces:
N1 -0.01 -0.01 0.01
C2 0.01 0.05 0.00
C3 0.39 0.77 0.32
Cl4 0.11 0.20 0.05
B5 1.92 3.91 1.19
O6 -0.38 -0.66 -0.13
O7 -6.04 -6.61 1.51
H8 0.00 0.00 -0.01
H9 0.01 -0.01 0.00
H10 0.03 0.04 0.01
H11 0.01 0.00 0.01
H12 -0.02 0.01 0.01
H13 0.07 0.00 -0.07
H14 3.90 2.31 -2.89

O=C=C([SiH3])CCCO

Energy above the relaxed shape: 0.96 eV

Positions:
O1 2.44 0.05 1.74
C2 1.81 -0.21 0.84
C3 1.10 -0.62 -0.17
Si4 0.83 -2.39 -0.42
C5 0.30 0.44 -1.00
C6 -1.05 0.65 -0.63
C7 -1.25 1.25 0.76
O8 -0.43 2.37 0.96
H9 1.22 -2.85 -1.74
H10 1.51 -3.17 0.61
H11 -0.67 -2.76 -0.22
H12 0.40 0.07 -2.10
H13 0.85 1.48 -1.00
H14 -1.57 1.43 -1.32
H15 -1.66 -0.18 -0.68
H16 -0.88 0.38 1.50
H17 -2.33 1.47 1.07
H18 -0.48 2.64 1.89

Forces:
O1 1.98 1.05 2.66
C2 -1.48 -1.04 -1.89
C3 -1.00 0.96 -0.83
Si4 -1.51 -0.62 0.75
C5 4.82 0.63 -2.86
C6 -3.77 3.91 0.48
C7 -0.13 -2.34 2.85
O8 0.21 0.45 -0.22
H9 0.18 -0.08 -0.56
H10 0.32 -0.04 0.13
H11 0.99 0.38 -0.29
H12 -0.31 0.71 1.75
H13 -0.82 -2.13 0.09
H14 1.05 -1.13 0.48
H15 -1.00 -1.78 -0.09
H16 -0.79 1.62 -1.23
H17 1.29 -0.37 -0.95
H18 -0.04 -0.15 -0.29

CN(/C=C/[N+](=O)[O-])CCC(=O)O

Energy above the relaxed shape: 1.56 eV

Positions:
C1 1.45 -0.58 -1.71
N2 0.28 -0.06 -0.85
C3 -0.87 -0.82 -0.91
C4 -1.99 -0.37 -0.41
N5 -3.21 -1.29 -0.50
O6 -4.22 -0.80 0.02
O7 -3.05 -2.32 -1.04
C8 0.30 1.21 -0.20
C9 0.47 1.08 1.29
C10 1.68 0.53 1.75
O11 2.66 0.32 1.07
O12 1.68 0.18 3.10
H13 1.50 0.07 -2.52
H14 1.26 -1.53 -1.93
H15 2.35 -0.48 -1.10
H16 -0.83 -1.73 -1.44
H17 -2.29 0.50 0.12
H18 1.28 1.65 -0.59
H19 -0.50 1.74 -0.46
H20 -0.37 0.52 1.67
H21 0.24 2.09 1.67
H22 2.49 -0.11 3.33

Forces:
C1 -0.33 4.74 4.34
N2 0.38 -3.35 -1.68
C3 2.82 2.03 -0.25
C4 -4.30 -1.14 0.92
N5 1.86 4.99 1.71
O6 -0.01 -0.97 -0.43
O7 -0.67 -3.35 -1.40
C8 5.99 -2.14 -0.19
C9 -3.59 1.90 -0.20
C10 3.25 -1.71 1.62
O11 -0.32 0.25 0.23
O12 -4.52 2.07 -2.21
H13 0.31 0.83 -1.85
H14 -0.81 -4.10 -1.16
H15 -0.21 -0.20 -0.33
H16 0.01 -0.77 -0.22
H17 0.36 0.43 0.12
H18 -1.42 0.14 0.38
H19 -3.22 2.46 -0.94
H20 -0.15 -0.41 0.31
H21 0.59 -0.28 0.42
H22 3.99 -1.42 0.82

CCC(N)(N)C#N

Energy above the relaxed shape: 0.28 eV

Positions:
C1 1.78 0.24 0.75
C2 0.75 -0.73 0.17
C3 -0.53 0.02 -0.26
N4 -1.46 -1.01 -0.69
N5 -0.26 0.94 -1.30
C6 -1.13 0.77 0.92
N7 -1.58 1.33 1.84
H8 1.43 0.68 1.68
H9 2.05 0.98 0.05
H10 2.69 -0.35 1.05
H11 1.10 -1.23 -0.68
H12 0.45 -1.47 0.92
H13 -1.67 -1.69 0.03
H14 -2.39 -0.59 -0.90
H15 -1.02 1.57 -1.51
H16 -0.03 0.49 -2.10

Forces:
C1 0.89 -1.76 1.25
C2 -1.06 1.49 1.67
C3 -0.35 -0.48 1.09
N4 -1.77 -0.04 -0.74
N5 -0.51 2.35 2.02
C6 0.15 0.56 0.69
N7 0.46 -0.75 -1.19
H8 -0.11 0.14 -0.26
H9 0.24 0.72 -0.54
H10 -0.75 0.65 -0.45
H11 0.57 -0.77 -1.26
H12 0.18 0.07 -0.21
H13 0.29 -0.17 0.31
H14 0.92 -0.23 0.01
H15 -0.05 -0.09 0.26
H16 0.89 -1.69 -2.66